## Conformers (computed, isolated molecules, atoms numbered as in the SMILES, hydrogens last, from a machine-learned potential, ±0.4 kJ/mol)

### CCNC(=O)C[S@](C)=O

conformer,shape,energy above the lowest (kJ/mol)
1,C1-C2-N3-C4 81°; C2-N3-C4-O5 6°; N3-C4-C6-S7 56°; C4-C6-S7-C8 53°; hydrogen bond N3-H···O9 2.01 Å,0.00
2,C1-C2-N3-C4 -83°; C2-N3-C4-O5 3°; N3-C4-C6-S7 53°; C4-C6-S7-C8 52°; hydrogen bond N3-H···O9 2.00 Å,1.62
3,C1-C2-N3-C4 -81°; C2-N3-C4-O5 -5°; N3-C4-C6-S7 -51°; C4-C6-S7-C8 178°; hydrogen bond N3-H···O9 2.04 Å,6.56
4,C1-C2-N3-C4 155°; C2-N3-C4-O5 -4°; N3-C4-C6-S7 -50°; C4-C6-S7-C8 178°; hydrogen bond N3-H···O9 2.04 Å,8.86
5,C1-C2-N3-C4 -80°; C2-N3-C4-O5 -3°; N3-C4-C6-S7 -102°; C4-C6-S7-C8 -76°,16.92

### CN(C)c1nccc(-c2ccco2)n1

conformer,shape,energy above the lowest (kJ/mol)
1,C1-N2-C4-N5 -13°; C7-C8-C9-C10 179°,0.00
2,C1-N2-C4-N5 -12°; C7-C8-C9-C10 2°,8.78

### C#CCOc1sc(CS(=O)(=O)NC(C)(C)C)nc1Cl

conformer,shape,energy above the lowest (kJ/mol)
1,C2-C3-O4-C5 -65°; C3-O4-C5-S6 102°; S6-C7-C8-S9 -72°; C7-C8-S9-O10 -165°; C8-S9-N12-C13 -90°,0.00
2,C2-C3-O4-C5 -63°; C3-O4-C5-S6 -34°; S6-C7-C8-S9 -67°; C7-C8-S9-O10 -166°; C8-S9-N12-C13 -91°,4.93
3,C2-C3-O4-C5 74°; C3-O4-C5-S6 -18°; S6-C7-C8-S9 -74°; C7-C8-S9-O10 64°; C8-S9-N12-C13 -86°,5.09
4,C2-C3-O4-C5 -180°; C3-O4-C5-S6 6°; S6-C7-C8-S9 -91°; C7-C8-S9-O10 58°; C8-S9-N12-C13 -80°,8.94
5,C2-C3-O4-C5 63°; C3-O4-C5-S6 -104°; S6-C7-C8-S9 116°; C7-C8-S9-O10 -46°; C8-S9-N12-C13 165°; hydrogen bond N12-H···N17 2.25 Å,11.62

### O/N=C\Nc1cccc(Cc2cc3sncc3cn2)c1

conformer,shape,energy above the lowest (kJ/mol)
1,H21-O1-N2-C3 -180°; N2-C3-N4-C5 -179°; C3-N4-C5-C6 9°; C8-C9-C10-C11 89°; C9-C10-C11-C12 1°,0.00
2,H21-O1-N2-C3 -179°; N2-C3-N4-C5 -180°; C3-N4-C5-C6 -176°; C8-C9-C10-C11 -89°; C9-C10-C11-C12 2°,0.03
3,H21-O1-N2-C3 -180°; N2-C3-N4-C5 178°; C3-N4-C5-C6 -1°; C8-C9-C10-C11 -106°; C9-C10-C11-C12 97°,0.67
4,H21-O1-N2-C3 -180°; N2-C3-N4-C5 -177°; C3-N4-C5-C6 8°; C8-C9-C10-C11 115°; C9-C10-C11-C12 -96°,0.76
5,H21-O1-N2-C3 179°; N2-C3-N4-C5 -179°; C3-N4-C5-C6 177°; C8-C9-C10-C11 -65°; C9-C10-C11-C12 -71°,3.68